One bond to hydrogen stretched or pressed: calculated positions (Å) and forces (kJ/mol/Å, ±0.9); atoms in the order of the SMILES, hydrogens last

molecule	bond	relaxed length (Å)	length (Å)	force on H, away from its neighbour (kJ/mol/Å)	energy above the relaxed shape (kJ/mol)
N=C(CN)[N+](=O)[O-]	N4–H11	1.011	1.214	-460.2	57.5
COP(=O)(OC)[C@@H]1C[C@H](C(C)C)CO1	C7–H21	1.090	1.307	-371.4	49.9
CC(=O)[C@H]1C=C[C@H](c2cccs2)C=C1	C4–H18	1.092	1.202	-246.8	15.0
C=C(C)C=C=CF	C1–H9	1.080	0.950	649.1	37.1
CC#C[C@@H]1NC(=O)[C@@H]1CC(=O)O	O12–H21	0.965	1.255	-548.6	109.6
CC(C)(C)/C=C/S	C1–H9	1.090	1.199	-252.6	15.2
CC(=O)/C(O)=C/C(=O)Cc1ccc(C)cc1	C15–H29	1.083	1.407	-454.6	99.7

**N=C(CN)[N+](=O)[O-]**

{"atoms": ["N", "C", "C", "N", "N", "O", "O", "H", "H", "H", "H", "H"],
 "positions": [[-0.853, 0.826, 1.042], [0.031, 0.44, 0.246], [0.029, -0.845, -0.536], [-1.125, -1.681, -0.3], [1.25, 1.32, 0.011], [1.307, 2.374, 0.621], [2.083, 0.901, -0.776], [-0.596, 1.734, 1.434], [0.101, -0.602, -1.596], [0.94, -1.392, -0.3], [-1.211, -1.943, 0.882], [-1.971, -1.176, -0.53]],
 "forces": [[1.6, -0.7, -1.5], [-0.9, 3.3, 1.9], [-1.3, 2.6, 25.9], [-14.4, -128.5, 396.1], [1.2, -1.3, -1.7], [0.2, -0.3, -0.2], [-0.8, 1.0, 0.7], [0.5, 0.8, 0.3], [-5.3, -1.6, -3.4], [1.4, -0.8, 0.7], [26.1, 120.8, -443.9], [-8.2, 4.7, 25.2]]}

**COP(=O)(OC)[C@@H]1C[C@H](C(C)C)CO1**

{"atoms": ["C", "O", "P", "O", "O", "C", "C", "C", "C", "C", "C", "C", "C", "O", "H", "H", "H", "H", "H", "H", "H", "H", "H", "H", "H", "H", "H", "H", "H", "H", "H", "H", "H"],
 "positions": [[1.637, -3.751, 1.541], [0.557, -2.9, 1.13], [0.59, -1.383, 1.563], [1.827, -0.645, 1.298], [0.201, -1.466, 3.095], [0.484, -0.348, 3.953], [-0.863, -0.739, 0.701], [-0.626, -0.559, -0.809], [-0.933, 0.927, -1.051], [-0.141, 1.548, -2.196], [-0.425, 3.041, -2.31], [-0.448, 0.849, -3.515], [-0.631, 1.52, 0.317], [-1.117, 0.56, 1.252], [2.59, -3.292, 1.293], [1.517, -4.684, 1.003], [1.577, -3.93, 2.612], [-0.287, 0.408, 3.827], [0.476, -0.73, 4.968], [1.458, 0.068, 3.712], [-1.897, -1.494, 0.966], [-1.256, -1.225, -1.392], [0.415, -0.761, -1.062], [-2.003, 1.047, -1.25], [0.921, 1.41, -1.969], [-1.486, 3.214, -2.5], [-0.154, 3.577, -1.401], [0.137, 3.48, -3.134], [-1.511, 0.932, -3.751], [0.111, 1.304, -4.334], [-0.192, -0.209, -3.481], [-1.147, 2.455, 0.524], [0.449, 1.658, 0.443]],
 "forces": [[-2.4, 1.0, -2.2], [3.1, 2.6, 1.0], [-23.8, -19.1, 12.1], [-1.0, 4.1, -3.6], [3.6, 2.7, -1.8], [-2.0, -1.2, 0.4], [-266.1, -170.5, 66.8], [-17.7, -2.8, 3.7], [-0.4, -1.4, -0.3], [-1.4, -2.4, -0.6], [1.8, 0.2, 0.9], [-1.7, 2.0, -0.9], [-1.5, 2.0, -6.7], [1.1, -28.0, -1.4], [2.0, 0.1, -0.6], [0.2, 0.5, -0.2], [0.0, -0.3, 1.9], [1.2, -1.0, 0.0], [-0.1, 0.5, -0.8], [0.7, 0.5, 0.2], [296.8, 211.2, -72.4], [2.1, 1.7, -0.1], [3.3, -1.0, 2.6], [1.0, 0.0, 0.2], [0.8, 0.5, 0.4], [-1.5, 0.3, -0.4], [0.3, 0.1, 0.4], [0.2, 0.5, -0.8], [1.9, -0.1, 0.3], [-0.3, -0.8, 1.0], [0.0, -0.8, 0.1], [-0.7, -0.6, 0.3], [0.3, -0.3, 0.8]]}

**CC(=O)[C@H]1C=C[C@H](c2cccs2)C=C1**

{"atoms": ["C", "C", "O", "C", "C", "C", "C", "C", "C", "C", "C", "S", "C", "C", "H", "H", "H", "H", "H", "H", "H", "H", "H", "H", "H", "H"],
 "positions": [[0.49, -1.534, 3.222], [1.784, -0.964, 2.706], [2.779, -0.896, 3.391], [1.79, -0.438, 1.265], [1.154, -1.405, 0.313], [0.031, -1.153, -0.36], [-0.729, 0.142, -0.274], [-1.007, 0.696, -1.647], [-2.218, 0.863, -2.258], [-2.111, 1.405, -3.568], [-0.814, 1.637, -3.927], [0.276, 1.203, -2.679], [-0.02, 1.151, 0.589], [1.105, 0.899, 1.257], [-0.357, -0.937, 2.887], [0.522, -1.584, 4.307], [0.356, -2.538, 2.818], [2.952, -0.293, 0.996], [1.65, -2.359, 0.18], [-0.37, -1.899, -1.037], [-1.715, -0.06, 0.161], [-3.153, 0.607, -1.78], [-2.953, 1.611, -4.212], [-0.442, 2.042, -4.852], [-0.461, 2.139, 0.629], [1.566, 1.68, 1.847]],
 "forces": [[-1.1, 0.7, -0.1], [13.0, 2.1, -5.4], [-0.2, -1.0, 5.2], [208.5, 27.7, -52.8], [7.0, 3.4, -0.4], [1.9, -1.1, 0.2], [0.8, -0.7, 0.9], [-0.9, 1.1, -1.5], [2.1, 0.6, 1.8], [-1.7, 0.5, -3.8], [-0.7, -0.4, 3.0], [-1.5, -0.5, 0.0], [-0.9, -3.4, -1.8], [9.8, -3.0, -2.3], [-0.3, 0.1, 0.5], [0.3, 0.3, -2.1], [0.6, -0.1, -0.4], [-238.6, -29.8, 55.5], [-0.5, -0.1, 0.7], [-0.1, 1.1, 1.2], [1.0, 0.1, -0.2], [-0.5, -0.4, -0.1], [2.1, -0.2, 1.3], [0.5, 0.4, -1.4], [-0.7, 2.0, 0.4], [0.2, 0.9, 1.3]]}

**C=C(C)C=C=CF**

{"atoms": ["C", "C", "C", "C", "C", "C", "F", "H", "H", "H", "H", "H", "H", "H"],
 "positions": [[-1.56, 0.333, 0.018], [-0.287, 0.737, 0.084], [0.097, 2.182, 0.21], [0.844, -0.214, 0.04], [0.751, -1.512, -0.134], [0.663, -2.79, -0.369], [0.529, -3.694, 0.624], [-1.811, -0.715, -0.065], [-2.272, 0.962, 0.043], [0.723, 2.49, -0.629], [-0.782, 2.82, 0.238], [0.675, 2.348, 1.12], [1.836, 0.212, 0.163], [0.692, -3.245, -1.347]],
 "forces": [[470.3, -415.0, -17.1], [9.8, -13.3, -0.9], [-2.0, -3.4, -2.9], [2.0, 9.0, 0.7], [-0.1, -3.4, -1.3], [0.3, 0.5, -2.3], [-0.5, -1.3, 1.8], [8.5, -4.3, 0.1], [-486.3, 429.5, 17.9], [-0.7, 0.1, 0.7], [-1.1, 2.4, 0.3], [0.5, 0.5, 1.4], [-0.4, -1.5, 0.5], [-0.4, 0.4, 0.8]]}

**CC#C[C@@H]1NC(=O)[C@@H]1CC(=O)O**

{"atoms": ["C", "C", "C", "C", "N", "C", "O", "C", "C", "C", "O", "O", "H", "H", "H", "H", "H", "H", "H", "H", "H"],
 "positions": [[0.557, -3.18, 0.753], [0.825, -1.845, 0.231], [1.044, -0.742, -0.204], [1.259, 0.604, -0.721], [2.098, 1.471, 0.117], [1.108, 2.363, 0.428], [1.067, 3.325, 1.145], [0.103, 1.63, -0.474], [-1.135, 1.13, 0.226], [-1.98, 0.284, -0.684], [-1.853, 0.202, -1.878], [-2.934, -0.381, -0.005], [1.255, -3.429, 1.551], [0.656, -3.928, -0.032], [-0.453, -3.236, 1.155], [1.588, 0.568, -1.758], [3.014, 1.329, 0.508], [-0.15, 2.186, -1.373], [-0.889, 0.547, 1.113], [-1.74, 1.975, 0.563], [-3.594, -1.021, -0.86]],
 "forces": [[-0.4, -2.7, 0.8], [0.1, -1.6, 0.9], [0.8, 3.9, -1.6], [-0.5, -1.3, 0.8], [0.5, -0.1, -0.2], [-1.1, -3.9, -2.5], [0.2, 3.9, 3.3], [0.2, -1.5, -2.0], [-5.0, 3.4, 14.8], [-48.3, -43.1, -26.8], [12.6, 8.2, -13.6], [-269.9, -258.0, -321.7], [-0.8, 0.8, -1.1], [-0.1, 1.0, 0.7], [0.9, -0.2, -0.4], [-0.3, -0.3, -0.4], [0.0, 0.2, -0.1], [0.0, 0.2, -0.6], [1.6, 0.9, 0.8], [2.1, -1.4, -1.6], [307.3, 291.7, 350.0]]}

**CC(C)(C)/C=C/S**

{"atoms": ["C", "C", "C", "C", "C", "C", "S", "H", "H", "H", "H", "H", "H", "H", "H", "H", "H", "H", "H"],
 "positions": [[1.05, -0.589, 1.109], [0.448, 0.063, -0.129], [0.935, 1.51, -0.231], [0.901, -0.703, -1.377], [-1.06, 0.069, -0.102], [-1.831, -0.424, 0.868], [-3.586, -0.429, 0.918], [0.762, -0.056, 2.016], [0.702, -1.732, 1.212], [2.138, -0.573, 1.041], [0.506, 2.006, -1.103], [2.022, 1.54, -0.326], [0.652, 2.078, 0.656], [1.988, -0.682, -1.461], [0.483, -0.257, -2.28], [0.578, -1.743, -1.331], [-1.534, 0.523, -0.968], [-1.406, -0.885, 1.75], [-3.779, 0.182, -0.256]],
 "forces": [[-65.9, -210.9, 17.0], [-6.9, -14.4, -2.7], [3.2, 3.2, 5.0], [0.2, -1.1, 0.4], [1.3, 0.2, 0.9], [-2.1, 1.3, -0.3], [-0.2, -0.2, 0.4], [-3.3, -9.3, 1.8], [74.9, 240.4, -20.5], [-2.1, -9.3, 0.3], [0.1, -1.8, 0.6], [-0.3, 0.1, -0.2], [-0.4, -0.2, -1.3], [1.1, 0.3, -0.1], [-0.6, 1.3, -1.2], [-0.3, 0.5, 0.7], [0.1, 0.4, -0.5], [1.0, -0.6, 0.2], [0.2, 0.2, -0.5]]}

**CC(=O)/C(O)=C/C(=O)Cc1ccc(C)cc1**

{"atoms": ["C", "C", "O", "C", "O", "C", "C", "O", "C", "C", "C", "C", "C", "C", "C", "C", "H", "H", "H", "H", "H", "H", "H", "H", "H", "H", "H", "H", "H", "H"],
 "positions": [[2.876, 1.647, -3.817], [2.382, 1.737, -2.404], [2.01, 2.77, -1.892], [2.353, 0.456, -1.612], [2.843, -0.601, -2.254], [1.852, 0.414, -0.354], [1.831, -0.835, 0.383], [2.263, -1.883, -0.109], [1.223, -0.833, 1.766], [-0.274, -0.668, 1.656], [-0.899, 0.529, 1.994], [-2.273, 0.679, 1.842], [-3.057, -0.362, 1.348], [-4.545, -0.209, 1.207], [-2.425, -1.559, 1.009], [-1.054, -1.712, 1.159], [2.261, 0.944, -4.378], [2.841, 2.631, -4.27], [3.89, 1.251, -3.831], [2.754, -1.358, -1.621], [1.465, 1.324, 0.076], [1.48, -1.776, 2.243], [1.646, -0.011, 2.343], [-0.31, 1.352, 2.38], [-2.741, 1.617, 2.107], [-5.055, -0.506, 2.125], [-4.815, 0.824, 0.998], [-4.928, -0.832, 0.401], [-3.191, -2.627, 0.506], [-0.579, -2.644, 0.882]],
 "forces": [[-0.6, -0.5, 1.2], [0.2, 2.5, -1.8], [0.1, -1.4, 0.4], [-1.4, -2.5, 3.2], [-0.2, 0.9, -0.4], [0.9, 1.3, -1.9], [0.2, 1.6, -1.9], [0.1, -0.5, 1.4], [-2.1, -5.1, -3.4], [-6.1, 8.5, 2.0], [-1.0, 2.5, 1.2], [13.0, -9.5, -1.5], [-33.7, -25.1, -14.4], [-1.8, 2.5, -1.1], [-207.5, -291.0, -137.0], [-10.8, -33.2, -13.1], [-0.2, -0.1, -0.7], [0.2, -0.1, 0.1], [0.8, 0.2, 0.1], [0.2, -0.4, 0.1], [0.3, -0.4, 0.1], [0.7, 0.0, 0.9], [-0.2, 1.6, 1.3], [-0.2, -0.7, -0.8], [-2.7, 1.1, -0.1], [1.1, -0.5, 0.6], [0.3, 2.0, 1.2], [3.1, -0.5, 1.4], [246.6, 345.6, 162.4], [0.8, 0.9, 0.0]]}